**Computed geometry of C=CC/C=C\S[C@H](C=C)COC, C10H16OS (gas phase, Å, at the energy minimum)**

28
C=CC/C=C\S[C@H](C=C)COC C10H16OS
H -0.231 -2.129 -0.618
H -3.561 3.633 2.857
S -0.003 0.209 -0.166
H 0.063 -1.031 -2.762
C 1.701 -2.931 0.935
H 2.651 -1.277 0.044
H -2.030 4.651 3.052
C 1.753 -1.877 0.121
C 0.600 -1.429 -0.716
H -2.063 0.058 2.913
C -2.506 3.766 2.655
H -0.763 3.027 1.762
H -3.478 1.586 1.587
H 1.292 -2.302 -2.546
H 3.098 0.560 -3.741
C 2.317 -0.194 -3.700
H 2.692 -1.127 -4.130
H 1.458 0.144 -4.287
O 1.969 -0.363 -2.345
C -1.740 0.393 1.935
H -2.284 1.614 0.285
C -0.737 -0.270 1.350
C -2.409 1.613 1.371
H 0.803 -3.531 1.020
C 0.952 -1.322 -2.189
H -0.274 -1.120 1.838
C -1.822 2.872 1.943
H 2.552 -3.222 1.533

Rotational constants (GHz): 1.304, 0.356, 0.298